Heats of reaction (computed, isolated molecules, 298.15 K, machine-learned potential, ±0.03 eV)

{"reaction": "C#CCCC(C)C(C)=O + methanol (CO) ⇌ C#CCCC(C)C(C)(O)OC", "reaction_enthalpy_ev": -0.309}
{"reaction": "C#CCC(=O)NCC(=O)O + methanol (CO) ⇌ C#CCC(=O)NCC(=O)OC + water (O)", "reaction_enthalpy_ev": -0.226}
{"reaction": "COc1ccc(-c2cccc(OC)c2)cc1 + chlorine (ClCl) ⇌ COc1ccc(-c2cccc(OC)c2Cl)cc1 + hydrogen chloride (Cl)", "reaction_enthalpy_ev": -1.117}
{"reaction": "CC(=O)c1cccc(C(=O)CC(=O)O)c1 + water (O) ⇌ CC(O)(O)c1cccc(C(=O)CC(=O)O)c1", "reaction_enthalpy_ev": -0.173}
{"reaction": "Nc1ccc(Br)nc1 + nitric acid (O[N+](=O)[O-]) ⇌ Nc1cnc(Br)c([N+](=O)[O-])c1 + water (O)", "reaction_enthalpy_ev": -0.962}
{"reaction": "CC(=O)NC1CCCCC1C + chlorine (ClCl) ⇌ CC1CCCCC1NC(=O)CCl + hydrogen chloride (Cl)", "reaction_enthalpy_ev": -1.189}
{"reaction": "N#CC(O)Cc1ccccc1 + nitric acid (O[N+](=O)[O-]) ⇌ N#CC(O)Cc1ccc([N+](=O)[O-])cc1 + water (O)", "reaction_enthalpy_ev": -1.278}
{"reaction": "O=C(O)N1CCC(c2ccccc2)CC1 + methylamine (CN) ⇌ CNC(=O)N1CCC(c2ccccc2)CC1 + water (O)", "reaction_enthalpy_ev": -0.120}
{"reaction": "CC(=O)c1c[nH]c2cc(CN)ccc12 + chlorine (ClCl) ⇌ CC(=O)c1c[nH]c2cc(CN)cc(Cl)c12 + hydrogen chloride (Cl)", "reaction_enthalpy_ev": -1.045}
{"reaction": "CC(=O)NC1CSNC(Cl)CC1N + water (O) ⇌ CC(=O)NC1CSNC(O)CC1N + hydrogen chloride (Cl)", "reaction_enthalpy_ev": 0.105}